Isomers, computed (isolated molecules, 298.15 K)

C6H9NO4S (±0.9 kJ/mol)

{"isomer": "C[S@@](=O)[C@@H]1NC(=O)[C@H]1CC(=O)O", "delta_h_relative_to_the_lowest_isomer_listed_kj_per_mol": 0.0}
{"isomer": "C[S@@](=O)[C@H]1NC(=O)[C@@H]1CC(=O)O", "delta_h_relative_to_the_lowest_isomer_listed_kj_per_mol": 4.1}
{"isomer": "C[S@@](=O)[C@@H]1NC(=O)[C@@H]1CC(=O)O", "delta_h_relative_to_the_lowest_isomer_listed_kj_per_mol": 5.9}
{"isomer": "C[S@@](=O)[C@H]1NC(=O)[C@H]1CC(=O)O", "delta_h_relative_to_the_lowest_isomer_listed_kj_per_mol": 12.0}

C9H19O4P (±3 kJ/mol)

{"isomer": "COP(=O)(CC(=O)CC(C)(C)C)OC", "delta_h_relative_to_the_lowest_isomer_listed_kj_per_mol": 0.0}
{"isomer": "COP(=O)(OC)O[C@@H](C)CCC1CC1", "delta_h_relative_to_the_lowest_isomer_listed_kj_per_mol": 31.3}

C12H15F3OSi (±1.1 kJ/mol)

{"isomer": "C[Si](C)(C)O/C=C/c1ccc(C(F)(F)F)cc1", "delta_h_relative_to_the_lowest_isomer_listed_kj_per_mol": 4.8}
{"isomer": "C[Si](C)(C)O/C=C\\c1ccc(C(F)(F)F)cc1", "delta_h_relative_to_the_lowest_isomer_listed_kj_per_mol": 0.0}

C13H14ClF5O (±1.3 kJ/mol)

{"isomer": "CO[C@@H](C(F)F)[C@](C)(CC(F)(F)F)c1cccc(Cl)c1", "delta_h_relative_to_the_lowest_isomer_listed_kj_per_mol": 0.0}
{"isomer": "CO[C@@H](C(F)F)[C@@](C)(CC(F)(F)F)c1cccc(Cl)c1", "delta_h_relative_to_the_lowest_isomer_listed_kj_per_mol": 6.1}

C20H26N2S2 (±1.4 kJ/mol)

{"isomer": "CC[C@@H](C)[C@@H]1CC[C@H](Sc2ccccc2Nc2ccncc2)CS1", "delta_h_relative_to_the_lowest_isomer_listed_kj_per_mol": 0.0}
{"isomer": "CC[C@@H](C)[C@H]1CC[C@@H](Sc2ccccc2Nc2ccncc2)CS1", "delta_h_relative_to_the_lowest_isomer_listed_kj_per_mol": 4.0}
{"isomer": "CC[C@@H](C)[C@@H]1CC[C@@H](Sc2ccccc2Nc2ccncc2)CS1", "delta_h_relative_to_the_lowest_isomer_listed_kj_per_mol": 0.7}
{"isomer": "CC[C@@H](C)[C@H]1CC[C@H](Sc2ccccc2Nc2ccncc2)CS1", "delta_h_relative_to_the_lowest_isomer_listed_kj_per_mol": 2.7}

C10H14N2O3S (±1.1 kJ/mol)

{"isomer": "C[C@@H]1OCN[C@H]1NS(=O)(=O)c1ccccc1", "delta_h_relative_to_the_lowest_isomer_listed_kj_per_mol": 0.0}
{"isomer": "C[C@@H]1OCN[C@@H]1NS(=O)(=O)c1ccccc1", "delta_h_relative_to_the_lowest_isomer_listed_kj_per_mol": 7.0}